**Enthalpies of isomers, computed (gas phase, 298.15 K)**

C16H14BrN3O4 (±0.3 kcal/mol):

| isomer | ΔH relative to the lowest isomer listed (kcal/mol) |
| --- | --- |
| C=C/C(=N\O)[C@@H]1Nc2c(noc2C(=O)Oc2ccccc2C)[C@@H]1Br | 2.2 |
| C=C/C(=N\O)[C@@H]1Nc2c(noc2C(=O)Oc2ccccc2C)[C@H]1Br | 0.0 |
| C=C/C(=N/O)[C@@H]1Nc2c(noc2C(=O)Oc2ccccc2C)[C@H]1Br | 2.9 |
| C=C/C(=N/O)[C@@H]1Nc2c(noc2C(=O)Oc2ccccc2C)[C@@H]1Br | 2.3 |

C3H4FNO (±0.16 kcal/mol):

| isomer | ΔH relative to the lowest isomer listed (kcal/mol) |
| --- | --- |
| O=C/C=N/CF | 0.0 |
| O=C/C=N\CF | 5.5 |

C4H3NO5 (±0.5 kcal/mol):

| isomer | ΔH relative to the lowest isomer listed (kcal/mol) |
| --- | --- |
| C#CCC(=O)OO[N+](=O)[O-] | 184.0 |
| NC(=O)C(=O)C(=O)C(=O)O | 0.0 |
| CC(=O)C(=O)C(=O)[N+](=O)[O-] | 88.5 |
| O=C(O)Oc1conc1O | 32.3 |

C6H8O4 (±0.5 kcal/mol):

| isomer | ΔH relative to the lowest isomer listed (kcal/mol) |
| --- | --- |
| C=CC(=O)OCCC(=O)O | 0.0 |
| C=CC(=O)OCC(=O)OC | 13.4 |
| C=CC(=O)OCOC(C)=O | 7.0 |